# Computed geometry (gas phase, Å, at the energy minimum)

18
C6H7NO3S
H -1.942 1.864 -1.305
C 0.610 0.051 -0.710
N 2.332 -1.647 3.513
O 2.431 0.889 1.293
C -0.380 -0.485 -1.699
H 0.402 -1.678 0.634
H -0.181 -1.528 -1.943
H 2.116 1.301 0.449
H -3.157 1.345 -0.102
H -0.377 0.126 -2.600
H -1.428 1.325 0.327
C 0.908 -0.742 0.465
C 1.789 -0.264 1.382
O -2.096 -1.375 0.148
O 1.118 1.164 -0.895
C -2.148 1.189 -0.476
S -2.092 -0.511 -1.052
C 2.096 -1.022 2.569
SMILES: C[S@](=O)CC(=O)/C=C(\O)C#N

37
C15H16BrN2PS2
H 2.783 0.851 1.729
C -1.626 0.981 -0.437
H 0.169 -0.586 -1.756
C -1.040 1.672 -2.939
H -2.699 1.064 -0.254
H 1.316 3.826 1.886
C 1.350 -2.965 -1.307
H -2.998 0.431 1.803
C -1.348 1.354 -1.813
N -2.975 -1.157 3.075
Br 1.849 0.069 -4.133
C 1.694 0.920 1.745
C -2.560 -0.542 1.990
P 1.156 1.934 0.310
H -2.793 -2.849 4.249
H 2.799 3.574 0.948
H 1.619 -3.929 -0.889
C -1.490 -2.981 2.563
S -0.897 2.218 0.735
C -1.143 -0.407 -0.086
H 0.982 -3.098 -2.325
C 1.239 1.916 -4.239
H 1.399 4.349 0.189
C 0.304 -2.312 -0.456
C -1.595 -1.066 1.095
N -0.092 -2.941 0.627
C 1.709 3.585 0.898
C -0.205 -1.042 -0.849
H 1.285 -0.085 1.649
H 2.237 -2.333 -1.365
S -0.524 2.101 -4.481
H 1.548 2.389 -3.313
C -2.433 -2.371 3.348
H 1.371 1.350 2.692
C -1.041 -2.329 1.397
H -1.080 -3.948 2.813
H 1.730 2.358 -5.099
SMILES: Cc1cc([C@H](C#CSCBr)SP(C)C)c2cnccc2n1

20
C9H8O2S
H -3.691 1.364 4.053
C 1.506 -0.128 -1.339
C -0.617 -0.496 1.595
H 3.305 0.911 -1.910
O -1.937 -0.081 4.058
H 2.108 0.957 0.435
H -2.710 -0.339 1.161
H -1.873 1.197 1.157
C -2.392 0.446 3.078
C -1.926 0.235 1.662
C 0.376 -0.106 0.840
C 2.358 -0.315 -3.496
C 2.502 0.251 -2.201
O -3.433 1.301 3.125
H -0.514 -1.383 2.208
C 1.255 -1.113 -3.593
H 3.039 -0.138 -4.315
S 0.387 -1.183 -2.117
H 0.906 -1.662 -4.450
C 1.351 0.282 0.050
SMILES: O=C(O)CC=C=Cc1cccs1

28
C9H16O2Si
H -2.075 -1.910 -1.317
O -2.612 1.025 0.223
C -0.397 0.225 -1.517
H 3.295 1.162 0.853
H 2.530 1.298 -0.728
H 3.004 -0.289 -0.113
C 0.173 2.149 1.333
H -1.377 1.588 -2.777
C -0.180 -0.505 -0.246
O 0.560 -1.713 -0.484
Si 0.923 0.484 0.974
H -1.798 -3.657 -1.865
C -2.499 1.413 -0.925
H 0.060 -0.670 2.981
H -0.797 2.052 1.819
H 0.357 0.030 -2.273
C -1.372 1.107 -1.808
H -3.294 2.031 -1.375
H -1.122 -0.728 0.260
H 0.516 -3.592 -1.185
C -1.409 -2.751 -1.429
H 0.036 2.730 0.420
C 1.041 -0.544 2.522
C 2.594 0.681 0.169
H 1.442 -1.533 2.300
H 1.695 -0.067 3.254
C -0.129 -2.734 -1.057
H 0.835 2.715 1.991
SMILES: C=CO[C@H](/C=C\C=O)[Si](C)(C)C

19
C6H10O2S
C -1.739 -0.213 -0.330
C 1.272 1.736 -1.182
H -2.457 0.517 -0.714
O 0.041 0.757 0.984
H 3.002 0.836 0.957
C -2.605 -2.153 0.968
H -2.988 -2.586 1.881
H -1.574 -0.934 -1.130
S 2.760 0.781 -1.440
H 1.313 2.251 -0.226
H 2.260 -0.686 0.422
H 3.993 -0.406 0.167
C 3.012 0.062 0.195
O 0.059 0.971 -1.261
H -2.517 -2.803 0.107
C -0.455 0.542 -0.092
H 1.218 2.445 -2.001
C -2.256 -0.871 0.908
H -2.340 -0.245 1.787
SMILES: C=CCC(=O)OCSC

19
C5H10O3Si
H -0.444 2.217 -1.453
H -1.642 -0.244 0.814
O 0.752 0.890 0.384
C -1.058 -0.550 -0.047
C -0.207 0.522 -0.639
H -2.869 -2.546 1.393
C 2.646 2.097 1.075
H -1.415 -4.285 0.567
H 3.114 1.178 1.420
C 1.666 1.789 -0.013
H 0.366 0.163 -1.494
H -3.236 -3.526 -0.781
Si -2.213 -3.101 0.194
O 1.672 2.280 -1.119
H 3.394 2.788 0.703
H 2.117 2.535 1.918
O -1.008 1.600 -0.973
C -1.122 -1.790 -0.539
H -0.511 -2.017 -1.409
SMILES: CC(=O)O[C@H](O)/C=C/[SiH3]